**Conformers, computed (gas phase, atoms numbered as in the SMILES, hydrogens last, ±0.4 kJ/mol)**

FC(F)(F)c1ccc(/N=N/c2ccccn2)cc1

conformer: shape | energy above the lowest (kJ/mol)
1: F1-C2-C5-C6 63°; C7-C8-N9-N10 -1°; N9-N10-C11-C12 -14° | 0.00
2: F1-C2-C5-C6 92°; C7-C8-N9-N10 4°; N9-N10-C11-C12 -6° | 0.21
3: F1-C2-C5-C6 74°; C7-C8-N9-N10 177°; N9-N10-C11-C12 -16° | 0.41

CSC(=O)CC=O

1: C1-S2-C3-O4 -1°; S2-C3-C5-C6 121°; C3-C5-C6-O7 -136° | 0.00
2: C1-S2-C3-O4 3°; S2-C3-C5-C6 93°; C3-C5-C6-O7 -1° | 5.44

13
CSC(=O)CC=O conformer 1, 0.00 kJ/mol
C 1.3627 2.2050 -0.2603
S 1.5173 0.4614 0.1476
C -0.0893 -0.0685 -0.3354
O -0.9327 0.6717 -0.7843
C -0.3417 -1.5425 -0.1089
C -1.5280 -1.7285 0.8135
O -1.5330 -2.5145 1.7255
H 0.5318 2.6381 0.2873
H 1.2003 2.3241 -1.3267
H 2.2954 2.6778 0.0335
H -0.6070 -1.9690 -1.0793
H 0.5226 -2.0644 0.2951
H -2.3982 -1.0907 0.5924

13
CSC(=O)CC=O conformer 2, 5.44 kJ/mol
C 2.4904 -0.1355 -0.5897
S 1.2555 0.5997 0.4886
C -0.0852 -0.4891 0.1381
O 0.0011 -1.4398 -0.5986
C -1.3694 -0.1075 0.8363
C -2.2443 0.7725 -0.0297
O -1.9545 1.1416 -1.1370
H 3.3993 0.4462 -0.4634
H 2.6615 -1.1686 -0.3049
H 2.1528 -0.0887 -1.6202
H -1.1795 0.4192 1.7744
H -1.9267 -1.0162 1.0700
H -3.2007 1.0664 0.4361

N=C/C=C/CCO

1: N1-C2-C3-C4 180°; C3-C4-C5-C6 121°; C4-C5-C6-O7 63°; C5-C6-O7-H16 -177° | 0.00
2: N1-C2-C3-C4 -179°; C3-C4-C5-C6 109°; C4-C5-C6-O7 -65°; C5-C6-O7-H16 54° | 0.94
3: N1-C2-C3-C4 180°; C3-C4-C5-C6 122°; C4-C5-C6-O7 63°; C5-C6-O7-H16 -176° | 3.34
4: N1-C2-C3-C4 179°; C3-C4-C5-C6 2°; C4-C5-C6-O7 -69°; C5-C6-O7-H16 180° | 4.95
5: N1-C2-C3-C4 179°; C3-C4-C5-C6 -117°; C4-C5-C6-O7 -175°; C5-C6-O7-H16 -67° | 5.89

16
N=C/C=C/CCO conformer 1, 0.00 kJ/mol
N -1.0154 -3.3097 1.2937
C -0.6502 -2.4678 0.4038
C -0.7360 -1.0343 0.6449
C -0.3503 -0.1363 -0.2691
C -0.3981 1.3431 -0.0695
C 0.9692 1.9867 -0.2090
O 1.4123 1.7671 -1.5418
H -0.8841 -4.2596 0.9540
H -0.2581 -2.7655 -0.5724
H -1.1291 -0.7300 1.6077
H 0.0420 -0.4828 -1.2191
H -1.0555 1.7953 -0.8157
H -0.8027 1.5749 0.9163
H 0.8944 3.0566 0.0008
H 1.6643 1.5402 0.5073
H 2.2972 2.1222 -1.6317

16
N=C/C=C/CCO conformer 2, 0.94 kJ/mol
N -3.0001 -1.6586 1.0780
C -2.0513 -1.4083 0.2608
C -1.1946 -0.2241 0.2573
C -0.2336 -0.0332 -0.6556
C 0.6966 1.1346 -0.6779
C 2.1125 0.7121 -0.2971
O 2.1921 0.2561 1.0393
H -3.0911 -0.8985 1.7536
H -1.8527 -2.1470 -0.5149
H -1.3711 0.5199 1.0281
H -0.0827 -0.7970 -1.4143
H 0.3571 1.8992 0.0211
H 0.7226 1.5732 -1.6780
H 2.7844 1.5646 -0.3622
H 2.4717 -0.0532 -0.9928
H 1.5404 -0.4400 1.1547

16
N=C/C=C/CCO conformer 3, 3.34 kJ/mol
N 0.6994 1.9522 -3.1706
C 0.8954 1.1163 -2.2245
C 0.2023 1.0720 -0.9398
C 0.4785 0.1492 -0.0109
C -0.2101 0.0475 1.3105
C -0.8658 -1.3065 1.5130
O 0.1658 -2.2836 1.5155
H -0.0308 2.6146 -2.9044
H 1.6552 0.3520 -2.3831
H -0.5592 1.8254 -0.7604
H 1.2410 -0.5937 -0.2176
H 0.5144 0.1893 2.1157
H -0.9667 0.8281 1.4007
H -1.4071 -1.3133 2.4624
H -1.5784 -1.4982 0.7062
H -0.2338 -3.1511 1.5872

16
N=C/C=C/CCO conformer 4, 4.95 kJ/mol
N -0.6842 -1.5143 2.9170
C -1.0349 -0.5674 2.1329
C -0.3500 -0.3457 0.8674
C -0.7293 0.6261 0.0303
C -0.1304 0.9340 -1.3068
C 0.9843 0.0154 -1.7528
O 2.1158 0.2561 -0.9282
H -1.2717 -1.5195 3.7475
H -1.8562 0.1182 2.3600
H 0.4848 -0.9978 0.6499
H -1.5594 1.2599 0.3289
H -0.9246 0.9039 -2.0578
H 0.2454 1.9605 -1.3054
H 0.6626 -1.0278 -1.6781
H 1.2227 0.2232 -2.7989
H 2.8252 -0.3247 -1.2060

N#CCCCCCl

1: C2-C3-C4-C5 -54°; C3-C4-C5-C6 -53°; C4-C5-C6-Cl7 -57° | 0.00
2: C2-C3-C4-C5 62°; C3-C4-C5-C6 -178°; C4-C5-C6-Cl7 -64° | 0.89
3: C2-C3-C4-C5 -61°; C3-C4-C5-C6 -177°; C4-C5-C6-Cl7 -64° | 3.55
4: C2-C3-C4-C5 -179°; C3-C4-C5-C6 179°; C4-C5-C6-Cl7 65° | 4.41
5: C2-C3-C4-C5 -179°; C3-C4-C5-C6 -180°; C4-C5-C6-Cl7 -180° | 5.50

15
N#CCCCCCl conformer 1, 0.00 kJ/mol
N 2.0142 -0.9142 2.0405
C 1.0227 -0.3685 1.8034
C -0.2301 0.2990 1.4483
C -0.9576 -0.4180 0.3074
C -0.0980 -0.6324 -0.9327
C 0.5600 0.6222 -1.4688
Cl -0.6444 1.8924 -1.8495
H -0.8618 0.3392 2.3341
H -0.0011 1.3282 1.1715
H -1.8334 0.1762 0.0508
H -1.3116 -1.3862 0.6604
H -0.7109 -1.0796 -1.7152
H 0.7049 -1.3385 -0.7056
H 1.0956 0.4209 -2.3908
H 1.2515 1.0594 -0.7537

15
N#CCCCCCl conformer 2, 0.89 kJ/mol
N -2.9896 -0.5217 -1.3000
C -2.1900 -0.9001 -0.5554
C -1.1424 -1.3464 0.3644
C 0.2117 -0.7193 0.0290
C 0.1946 0.7967 0.1456
C 1.5135 1.4363 -0.2289
Cl 2.8236 0.9562 0.8939
H -1.0864 -2.4327 0.3145
H -1.4448 -1.0817 1.3780
H 0.9572 -1.1323 0.7069
H 0.4993 -1.0076 -0.9838
H -0.5688 1.2084 -0.5205
H -0.0716 1.0901 1.1629
H 1.4581 2.5192 -0.1845
H 1.8355 1.1348 -1.2222

15
N#CCCCCCl conformer 3, 3.55 kJ/mol
N 1.9826 -2.2377 -1.3622
C 1.1141 -1.4948 -1.5353
C 0.0158 -0.5454 -1.7220
C -0.0586 0.4784 -0.5880
C -0.2922 -0.1694 0.7677
C -0.4523 0.8344 1.8894
Cl 1.0398 1.7887 2.1414
H 0.1579 -0.0465 -2.6796
H -0.9123 -1.1145 -1.7858
H 0.8614 1.0610 -0.5637
H -0.8733 1.1695 -0.8123
H -1.2078 -0.7680 0.7349
H 0.5281 -0.8488 1.0040
H -0.6612 0.3425 2.8341
H -1.2420 1.5507 1.6773

15
N#CCCCCCl conformer 4, 4.41 kJ/mol
N -0.4227 0.5651 -3.8280
C -0.6783 0.2312 -2.7512
C -0.9659 -0.1852 -1.3793
C 0.1813 0.1541 -0.4278
C -0.1230 -0.3179 0.9849
C 0.9915 -0.0270 1.9671
Cl 1.2207 1.7319 2.1968
H -1.1569 -1.2588 -1.3825
H -1.8843 0.3060 -1.0572
H 1.0987 -0.3157 -0.7865
H 0.3498 1.2302 -0.4336
H -1.0453 0.1420 1.3451
H -0.2823 -1.4003 0.9833
H 1.9437 -0.4198 1.6201
H 0.7729 -0.4359 2.9485

c1ccc([C@@H]2CO[C@@H](c3ccccc3)C2)cc1

1: C3-C4-C5-C6 -157°; O7-C8-C9-C10 30° | 0.00
2: C3-C4-C5-C6 29°; O7-C8-C9-C10 26° | 0.27
3: C3-C4-C5-C6 59°; O7-C8-C9-C10 -174° | 0.41
4: C3-C4-C5-C6 58°; O7-C8-C9-C10 22° | 2.52
5: C3-C4-C5-C6 117°; O7-C8-C9-C10 -174° | 3.96

c1ccc([C@@H]2CO[C@H](c3ccccc3)C2)cc1

1: C3-C4-C5-C6 -127°; O7-C8-C9-C10 164° | 0.00
2: C3-C4-C5-C6 64°; O7-C8-C9-C10 162° | 0.01
3: C3-C4-C5-C6 59°; O7-C8-C9-C10 147° | 0.07
4: C3-C4-C5-C6 -125°; O7-C8-C9-C10 156° | 0.26
5: C3-C4-C5-C6 -117°; O7-C8-C9-C10 -5° | 0.33